Computed isomers (gas phase, 298.15 K):

C13H22BrN (±0.2 kcal/mol):

isomer,enthalpy above the lowest of these (kcal/mol)
Br[C@H]1CC[C@H]2CCCC[C@]23CNCC[C@H]13,0.0
Br[C@H]1CC[C@H]2CCCC[C@@]23CNCC[C@@H]13,0.9
Br[C@H]1CC[C@H]2CCCC[C@@]23CNCC[C@H]13,7.7
Br[C@H]1CC[C@@H]2CCCC[C@]23CNCC[C@@H]13,9.3

C10H16O2 (±0.2 kcal/mol):

isomer,enthalpy above the lowest of these (kcal/mol)
COC(=O)[C@H]1CC[C@@H]2CCC[C@@H]21,0.0
COC(=O)[C@H]1CC[C@H]2CCC[C@H]21,0.4
COC(=O)[C@H]1CC[C@H]2CCC[C@@H]21,8.4
COC(=O)[C@H]1CC[C@@H]2CCC[C@H]21,8.5

C5H11BrN2 (±0.18 kcal/mol):

isomer,enthalpy above the lowest of these (kcal/mol)
CN(C)C/N=C/CBr,0.0
CN(C)C/N=C\CBr,3.8

C8H13NO2Si (±0.2 kcal/mol):

isomer,enthalpy above the lowest of these (kcal/mol)
C[Si](C)(C)/C=C/C(=O)OCC#N,0.0
C[Si](C)(C)/C=C\C(=O)OCC#N,1.0

C10H19N3O5S (±0.3 kcal/mol):

isomer,enthalpy above the lowest of these (kcal/mol)
CC(=O)[C@]1(O)CN[C@@]2(S(N)(=O)=O)CC[C@](C)(NO)[C@@H]12,0.0
CC(=O)[C@]1(O)CN[C@]2(S(N)(=O)=O)CC[C@](C)(NO)[C@@H]21,4.6
CC(=O)[C@]1(O)CN[C@]2(S(N)(=O)=O)CC[C@@](C)(NO)[C@@H]21,6.5
CC(=O)[C@]1(O)CN[C@@]2(S(N)(=O)=O)CC[C@](C)(NO)[C@H]12,19.6

C10H5FN2O (±0.6 kcal/mol):

isomer,enthalpy above the lowest of these (kcal/mol)
N#Cc1ccc(-c2cc(F)no2)cc1,0.0
C=Cc1cc2c(F)oc(C#N)c2cn1,8.3

C6H14OP2 (±0.4 kcal/mol):

isomer,enthalpy above the lowest of these (kcal/mol)
CC(=O)CC[P@H]P(C)C,0.0
CC(=O)C[P@H]CP(C)C,3.5

C10H14O3 (±0.2 kcal/mol):

isomer,enthalpy above the lowest of these (kcal/mol)
C=C(C)C(=O)/C=C\[C@H](O)CC(C)=O,0.0
C=C(C)C(=O)/C=C/[C@H](O)CC(C)=O,0.6